Computed isomers of C4H7BrOS2 (isolated molecules, 298.15 K, machine-learned potential, ±0.4 kcal/mol)

| isomer | ΔH relative to the lowest isomer listed (kcal/mol) |
| --- | --- |
| CC(=O)CSSCBr | 0.0 |
| SC1(S)OCC[C@@H]1Br | 9.5 |
| CSCOC(=S)CBr | 14.4 |
| CSCC(=S)OCBr | 14.5 |